**Computed bond dissociation enthalpies of CN(C)CC(=O)CC1CC1 (isolated molecules, 298.15 K, ±0.5 kcal/mol)**

bond  radicals formed              bond dissociation enthalpy (kcal/mol)
C-N   C[N]C + [CH2]C(=O)CC1CC1     73.7
C-C   [CH2]N(C)C + O=[C]CC1CC1     75.0
C-H   CN(C)[CH]C(=O)CC1CC1 + [H]   78.6
C-N   [CH3] + C[N]CC(=O)CC1CC1     79.1
C-C   CN(C)C[C]=O + [CH2]C1CC1     79.8
C-H   CN(C)CC(=O)[CH]C1CC1 + [H]   87.5
C-C   [CH2]C(=O)CN(C)C + [CH]1CC1  92.4
C-H   [CH2]N(C)CC(=O)CC1CC1 + [H]  93.1
C-H   CN(C)CC(=O)C[C]1CC1 + [H]    106.5
C-H   CN(C)CC(=O)CC1[CH]C1 + [H]   109.1